# Computed enthalpies of isomers (isolated molecules, 298.15 K)

## C7H17NO2S (±0.5 kcal/mol)

isomer: enthalpy above the lowest of these (kcal/mol)
- CN(C)C(C)(C)CS(C)(=O)=O: 17.3
- CC(C)(C)C[C@@H](N)S(C)(=O)=O: 0.9
- CCCS(=O)(=O)NCC(C)C: 0.0

## C11H11ClO2 (±0.2 kcal/mol)

- CC(=O)Oc1cccc(/C=C\CCl)c1: 0.5
- CC(=O)Oc1cccc(/C=C/CCl)c1: 0.0

## C6H9NO5 (±0.2 kcal/mol)

- COC[C@@H]1C(=O)OC[C@@H]1[N+](=O)[O-]: 0.9
- COC[C@@H]1C(=O)OC[C@H]1[N+](=O)[O-]: 0.0

## C18H28N4O (±0.3 kcal/mol)

- CC(=O)N[C@@H]1CC[C@@H]2CCCC[C@@]2(CCCc2ccnnc2)N1: 3.1
- CC(=O)N[C@@H]1CC[C@@H]2CCCC[C@]2(CCCc2ccnnc2)N1: 2.3
- CC(=O)N[C@@H]1CC[C@H]2CCCC[C@@]2(CCCc2ccnnc2)N1: 0.0

## C11H11FO3 (±0.2 kcal/mol)

- COc1ccc(COC(=O)/C=C\F)cc1: 3.0
- COc1ccc(COC(=O)/C=C/F)cc1: 0.0

## C11H15F3N2O (±0.7 kcal/mol)

- CC(C)(C)c1ccnnc1OCCC(F)(F)F: 21.2
- C[C@@H](C(F)(F)F)C(C)(C)[C@@H](O)c1ncccn1: 0.0

## C4H8N2O2 (±0.18 kcal/mol)

- CC/C=C\N[N+](=O)[O-]: 0.4
- CC/C=C/N[N+](=O)[O-]: 0.0

## C9H10ClN (±0.2 kcal/mol)

- ClC/C=N\Cc1ccccc1: 3.7
- ClC/C=N/Cc1ccccc1: 0.0